Bond dissociation enthalpies of OC(Cc1ccccc1)c1ccc(F)cc1 (computed, isolated molecules, 298.15 K, machine-learned potential, ±0.6 kcal/mol):

bond: radicals formed | bond dissociation enthalpy (kcal/mol)
C-C: O[CH]c1ccc(F)cc1 + [CH2]c1ccccc1 | 64.8
C-O: [OH] + Fc1ccc([CH]Cc2ccccc2)cc1 | 85.5
C-H: O[C](Cc1ccccc1)c1ccc(F)cc1 + [H] | 85.8
C-H: OC([CH]c1ccccc1)c1ccc(F)cc1 + [H] | 91.0
C-C: O[CH]Cc1ccccc1 + Fc1cc[c]cc1 | 100.8
C-C: [CH2]C(O)c1ccc(F)cc1 + [c]1ccccc1 | 105.5
O-H: [O]C(Cc1ccccc1)c1ccc(F)cc1 + [H] | 106.3
C-H: OC(Cc1[c]cccc1)c1ccc(F)cc1 + [H] | 112.5
C-H: OC(Cc1c[c]ccc1)c1ccc(F)cc1 + [H] | 112.5
C-H: OC(Cc1cc[c]cc1)c1ccc(F)cc1 + [H] | 112.9
C-H: OC(Cc1ccccc1)c1[c]cc(F)cc1 + [H] | 112.9
C-H: OC(Cc1ccccc1)c1c[c]c(F)cc1 + [H] | 115.1
C-F: OC(Cc1ccccc1)c1cc[c]cc1 + [F] | 126.7